## Vibrations (computed, isolated molecules, harmonic)

### CC(C)[C@@H]1C[C@](N)(C(=O)N(c2nnsn2)C(F)F)[C@@H](C)[C@@H](CO)O1, C13H21F2N5O3S

Harmonic vibrations (cm^-1): 22, 32, 50, 57, 64, 69, 72, 83, 87, 98, 132, 151, 164, 174, 202, 224, 232, 241, 252, 256, 276, 294, 304, 321, 328, 334, 355, 370, 400, 419, 424, 446, 470, 481, 524, 544, 563, 566, 579, 602, 620, 651, 695, 703, 767, 790, 808, 824, 845, 867, 887, 900, 923, 935, 959, 970, 978, 997, 1005, 1005, 1026, 1041, 1072, 1083, 1102, 1111, 1120, 1130, 1146, 1158, 1170, 1178, 1193, 1214, 1216, 1233, 1247, 1275, 1285, 1312, 1316, 1342, 1357, 1359, 1359, 1370, 1378, 1381, 1397, 1401, 1410, 1413, 1417, 1420, 1421, 1427, 1448, 1472, 1496, 1503, 1504, 1507, 1514, 1518, 1521, 1536, 1676, 1741, 3026, 3030, 3033, 3038, 3040, 3048, 3050, 3068, 3083, 3098, 3106, 3111, 3114, 3116, 3122, 3124, 3153, 3194, 3495, 3572, 3794
Zero-point energy: 226.9 kcal/mol
Entropy at 298.15 K (vibrations below 60 cm^-1 counted as 60): 691.5 J/(mol K)
Rotational constants (GHz): 0.308, 0.184, 0.148

### CC(C)[C@@H]1C[C@@H](N)CC[C@H]2SCCC[C@@H]2[C@H]1B(O)O, C14H28BNO2S

Harmonic vibrations (cm^-1): 44, 47, 74, 83, 91, 113, 127, 144, 164, 191, 202, 209, 221, 229, 238, 254, 270, 289, 300, 311, 320, 348, 392, 410, 432, 452, 475, 502, 511, 520, 532, 544, 570, 583, 608, 684, 723, 730, 758, 793, 826, 848, 858, 865, 891, 895, 920, 930, 943, 948, 970, 978, 1005, 1012, 1023, 1028, 1038, 1061, 1069, 1075, 1107, 1110, 1118, 1126, 1139, 1145, 1164, 1195, 1197, 1210, 1217, 1231, 1237, 1269, 1278, 1282, 1296, 1303, 1309, 1331, 1336, 1349, 1357, 1364, 1371, 1379, 1382, 1385, 1389, 1393, 1401, 1404, 1412, 1418, 1424, 1436, 1472, 1480, 1485, 1491, 1494, 1499, 1500, 1509, 1514, 1518, 1656, 2978, 3010, 3017, 3018, 3020, 3028, 3030, 3031, 3035, 3036, 3039, 3045, 3055, 3068, 3074, 3079, 3082, 3086, 3103, 3104, 3106, 3109, 3109, 3116, 3482, 3569, 3847, 3892
Zero-point energy: 264.4 kcal/mol
Entropy at 298.15 K (vibrations below 60 cm^-1 counted as 60): 603.7 J/(mol K)
Rotational constants (GHz): 0.444, 0.278, 0.204

### CC(C)[C@@H]1C[C@H](N)CC[C@@H]2SCCC[C@@H]2[C@H]1B(O)O, C14H28BNO2S

Harmonic vibrations (cm^-1): 26, 73, 76, 87, 96, 110, 135, 149, 165, 180, 212, 213, 241, 249, 258, 269, 276, 282, 312, 319, 344, 355, 368, 393, 404, 436, 465, 467, 492, 532, 543, 594, 618, 646, 688, 702, 711, 738, 753, 790, 818, 847, 860, 871, 894, 921, 930, 932, 948, 959, 972, 986, 1001, 1018, 1034, 1042, 1045, 1074, 1080, 1088, 1093, 1108, 1116, 1121, 1135, 1163, 1180, 1188, 1214, 1226, 1248, 1255, 1261, 1282, 1286, 1293, 1305, 1321, 1326, 1327, 1344, 1353, 1370, 1371, 1376, 1387, 1392, 1398, 1399, 1401, 1410, 1412, 1426, 1429, 1435, 1451, 1471, 1480, 1484, 1490, 1492, 1494, 1501, 1508, 1517, 1522, 1648, 2977, 2990, 3002, 3012, 3018, 3025, 3028, 3033, 3036, 3039, 3044, 3047, 3055, 3057, 3068, 3075, 3082, 3086, 3093, 3098, 3102, 3108, 3122, 3132, 3475, 3557, 3764, 3838
Zero-point energy: 265.1 kcal/mol
Entropy at 298.15 K (vibrations below 60 cm^-1 counted as 60): 595.8 J/(mol K)
Rotational constants (GHz): 0.449, 0.279, 0.241